## Computed enthalpies of isomers (gas phase, 298.15 K)

### C14H26 (±0.2 kcal/mol)

| isomer | enthalpy above the lowest of these (kcal/mol) |
| --- | --- |
| C1CCC[C@@H]2CCCCCC[C@@H]2CC1 | 0.0 |
| C1CCC[C@@H]2CCCCCC[C@H]2CC1 | 1.3 |

### C13H19N3O5S3 (±0.3 kcal/mol)

| isomer | enthalpy above the lowest of these (kcal/mol) |
| --- | --- |
| C[C@H]1CC[C@H](C#Cc2nnno2)CS[C@H](S(C)(=O)=O)[C@@H]1S(C)(=O)=O | 0.0 |
| C[C@H]1CC[C@H](C#Cc2nnno2)CS[C@@H](S(C)(=O)=O)[C@H]1S(C)(=O)=O | 1.5 |
| C[C@H]1CC[C@H](C#Cc2nnno2)CS[C@@H](S(C)(=O)=O)[C@@H]1S(C)(=O)=O | 1.6 |
| C[C@H]1CC[C@@H](C#Cc2nnno2)CS[C@H](S(C)(=O)=O)[C@H]1S(C)(=O)=O | 1.6 |

### C21H13N (±0.9 kcal/mol)

| isomer | enthalpy above the lowest of these (kcal/mol) |
| --- | --- |
| C(#Cc1ccnc2ccccc12)c1ccc2ccccc2c1 | 0.0 |
| C(#Cc1cncc2cc3ccccc3cc12)c1ccccc1 | 4.2 |

### C6H13OP (±0.18 kcal/mol)

| isomer | enthalpy above the lowest of these (kcal/mol) |
| --- | --- |
| C/C=C/OCP(C)C | 0.0 |
| C/C=C\OCP(C)C | 0.8 |

### C8H12ClNO (±0.5 kcal/mol)

| isomer | enthalpy above the lowest of these (kcal/mol) |
| --- | --- |
| NCCC[C@H](Cl)c1ccco1 | 0.0 |
| C#CCCC[C@H](Cl)NC(C)=O | 9.0 |
| CC#CC/N=C(\CCCl)OC | 35.1 |

### C13H17NO3S (±0.8 kcal/mol)

| isomer | enthalpy above the lowest of these (kcal/mol) |
| --- | --- |
| O=C(Oc1cnccc1CO)[C@H]1CCCSCC1 | 0.0 |
| CS(=O)(=O)[C@H]1CC[C@H](C(=O)c2ccccc2)NC1 | 1.6 |
| O=S(=O)(c1ccccc1)[C@H]1CC[C@@H]2CNCO[C@@H]21 | 11.5 |
| O=C(Oc1ccon1)[C@H]1CC[C@@H]2CCSC[C@H]2C1 | 16.6 |